Distorted molecules, computed positions (Å), relaxed positions (Å), forces (eV/Å, ±0.009) and work on the way back, half of force times distance (eV). Atoms in the order of the SMILES, hydrogens last

## COCCC(=O)/C=C(/N)O

Positions:
C1 -3.227 0.211 -0.944
O2 -1.678 0.411 -0.854
C3 -1.029 -0.289 -1.768
C4 0.347 -0.100 -1.523
C5 0.839 -0.398 -0.090
O6 0.620 -1.540 0.165
C7 1.438 0.402 0.599
C8 1.998 0.086 1.975
N9 2.465 0.965 2.943
O10 1.697 -1.059 2.362
H11 -3.633 0.921 -0.327
H12 -3.341 -0.982 -0.715
H13 -3.449 0.337 -2.072
H14 -1.355 -0.288 -2.845
H15 -1.212 -1.408 -1.386
H16 0.605 1.073 -1.769
H17 0.913 -0.806 -2.251
H18 1.666 1.460 0.443
H19 2.576 0.687 3.857
H20 2.537 1.867 2.634
H21 1.327 -1.541 1.618

Relaxed positions:
C1 -3.155 0.185 -0.986
O2 -1.780 0.475 -0.919
C3 -1.030 -0.382 -1.752
C4 0.436 -0.076 -1.533
C5 0.867 -0.462 -0.139
O6 0.662 -1.646 0.231
C7 1.488 0.496 0.691
C8 1.873 0.112 1.966
N9 2.487 0.931 2.846
O10 1.682 -1.106 2.402
H11 -3.668 0.880 -0.328
H12 -3.358 -0.839 -0.656
H13 -3.536 0.306 -2.004
H14 -1.303 -0.221 -2.801
H15 -1.227 -1.428 -1.497
H16 0.627 0.980 -1.720
H17 1.027 -0.665 -2.235
H18 1.642 1.507 0.355
H19 2.552 0.618 3.797
H20 2.485 1.917 2.671
H21 1.230 -1.585 1.612

Forces:
C1 4.370 -4.338 -3.322
O2 -5.266 3.070 1.521
C3 -2.013 -5.810 -0.176
C4 5.025 3.588 -2.031
C5 -5.586 -3.879 -9.763
O6 -0.750 -6.594 2.779
C7 9.097 10.981 10.491
C8 -2.447 2.719 -1.995
N9 -0.939 -2.763 -4.111
O10 1.294 -2.178 3.483
H11 -1.140 1.242 1.505
H12 -0.237 3.082 -0.138
H13 -0.051 0.042 1.912
H14 0.190 0.647 0.845
H15 0.302 1.227 -1.419
H16 -0.303 -2.680 0.248
H17 -0.477 1.388 1.292
H18 -0.490 -0.437 -0.954
H19 0.251 -0.630 1.938
H20 0.386 2.481 -0.250
H21 -1.217 -1.153 -1.854

Work:
C1 0.283
O2 0.317
C3 0.270
C4 0.277
C5 0.285
O6 0.425
C7 1.226
C8 0.197
N9 0.236
O10 0.111
H11 -0.006
H12 0.218
H13 0.067
H14 0.045
H15 0.064
H16 0.127
H17 0.081
H18 0.038
H19 -0.039
H20 0.047
H21 0.090

Sum of the work: 4.360 eV. Energy above the relaxed shape: 4.258 eV

## N=C(O)CC(N)=O

Positions:
N1 -0.217 1.612 -1.593
C2 -0.471 0.582 -0.905
O3 -0.691 -0.619 -1.446
C4 -0.587 0.450 0.584
C5 0.560 -0.303 1.255
N6 0.909 -1.477 0.679
O7 1.080 0.126 2.265
H8 -0.078 2.421 -1.000
H9 -0.573 -0.417 -2.481
H10 -0.623 1.432 1.043
H11 -1.512 -0.082 0.815
H12 1.676 -1.986 1.079
H13 0.515 -1.758 -0.200

Relaxed positions:
N1 -0.217 1.612 -1.593
C2 -0.471 0.582 -0.905
O3 -0.681 -0.600 -1.539
C4 -0.587 0.450 0.584
C5 0.560 -0.303 1.255
N6 0.909 -1.477 0.679
O7 1.080 0.126 2.265
H8 -0.078 2.421 -1.000
H9 -0.573 -0.417 -2.481
H10 -0.623 1.432 1.043
H11 -1.512 -0.082 0.815
H12 1.676 -1.986 1.079
H13 0.515 -1.758 -0.200

Forces:
N1 -0.046 -0.317 -0.277
C2 0.000 0.431 1.360
O3 0.355 0.473 -4.538
C4 0.037 0.381 0.270
C5 -0.017 -0.001 -0.037
N6 0.046 -0.026 0.035
O7 0.017 0.000 0.022
H8 -0.002 -0.041 -0.013
H9 -0.422 -0.912 3.075
H10 -0.001 -0.015 0.076
H11 0.018 0.021 -0.019
H12 -0.003 0.011 0.004
H13 0.017 -0.004 0.045

Work:
N1 0.000
C2 0.000
O3 0.217
C4 0.000
C5 0.000
N6 0.000
O7 0.000
H8 0.000
H9 0.000
H10 0.000
H11 0.000
H12 0.000
H13 0.000

Sum of the work: 0.217 eV. Energy above the relaxed shape: 0.240 eV

## CC(=O)CC(=O)O[C@H](C)CC(F)(F)F

Positions:
C1 2.993 0.476 0.778
C2 2.018 0.319 1.975
O3 2.313 -0.447 2.861
C4 0.740 1.152 2.073
C5 0.026 1.259 0.755
O6 0.046 2.215 0.023
O7 -0.617 0.109 0.476
C8 -1.291 0.053 -0.798
C9 -2.669 0.665 -0.669
C10 -1.360 -1.416 -1.176
C11 -0.050 -1.994 -1.644
F12 -0.198 -3.273 -2.004
F13 0.421 -1.333 -2.712
F14 0.904 -1.953 -0.710
H15 2.997 1.596 0.555
H16 3.841 0.056 0.906
H17 2.386 0.090 -0.107
H18 0.102 0.695 2.825
H19 1.019 2.159 2.380
H20 -0.698 0.612 -1.521
H21 -3.264 0.111 0.056
H22 -3.179 0.643 -1.632
H23 -2.588 1.700 -0.348
H24 -2.063 -1.545 -1.997
H25 -1.709 -2.004 -0.329

Relaxed positions:
C1 2.878 0.533 0.760
C2 2.018 0.319 1.975
O3 2.313 -0.447 2.861
C4 0.740 1.152 2.073
C5 0.026 1.259 0.755
O6 0.046 2.215 0.023
O7 -0.617 0.109 0.476
C8 -1.291 0.053 -0.798
C9 -2.669 0.665 -0.669
C10 -1.360 -1.416 -1.176
C11 -0.050 -1.994 -1.644
F12 -0.198 -3.273 -2.004
F13 0.421 -1.333 -2.712
F14 0.904 -1.953 -0.710
H15 2.997 1.596 0.555
H16 3.841 0.056 0.906
H17 2.386 0.090 -0.107
H18 0.102 0.695 2.825
H19 1.019 2.159 2.380
H20 -0.698 0.612 -1.521
H21 -3.264 0.111 0.056
H22 -3.179 0.643 -1.632
H23 -2.588 1.700 -0.348
H24 -2.063 -1.545 -1.997
H25 -1.709 -2.004 -0.329

Forces:
C1 -8.777 4.614 -1.720
C2 1.514 -0.514 -0.344
O3 -0.316 -0.044 0.313
C4 0.183 0.033 -0.247
C5 -0.038 0.013 -0.097
O6 0.015 -0.030 0.032
O7 0.015 0.025 0.021
C8 0.015 -0.015 -0.031
C9 -0.011 -0.007 -0.003
C10 0.025 0.025 0.010
C11 -0.005 0.000 -0.018
F12 -0.006 0.003 -0.003
F13 -0.008 -0.004 0.008
F14 0.009 -0.002 0.017
H15 0.591 -1.368 0.253
H16 5.634 -2.813 0.924
H17 1.117 0.121 0.898
H18 0.066 -0.036 -0.022
H19 0.002 0.004 -0.001
H20 -0.009 -0.003 0.009
H21 -0.002 -0.003 -0.001
H22 -0.001 -0.003 0.006
H23 0.003 0.016 0.005
H24 -0.017 0.000 -0.014
H25 -0.001 -0.012 0.005

Work:
C1 0.652
C2 0.000
O3 0.000
C4 0.000
C5 0.000
O6 0.000
O7 0.000
C8 0.000
C9 0.000
C10 0.000
C11 0.000
F12 0.000
F13 0.000
F14 0.000
H15 0.000
H16 0.000
H17 0.000
H18 0.000
H19 0.000
H20 0.000
H21 0.000
H22 0.000
H23 0.000
H24 0.000
H25 0.000

Sum of the work: 0.652 eV. Energy above the relaxed shape: 0.598 eV

## FC(F)(F)[C@H]1O[C@@H]1[C@@H]1CO1

Positions:
F1 -2.612 -0.418 0.710
C2 -2.450 -0.187 -0.458
F3 -2.600 -1.100 -1.408
F4 -3.075 0.997 -0.953
C5 -1.121 0.362 -0.431
O6 -0.414 1.135 0.592
C7 0.028 -0.412 0.525
C8 1.384 -0.662 0.179
C9 2.574 0.271 0.350
O10 2.086 0.045 -0.648
H11 -0.557 0.546 -1.479
H12 -0.446 -0.842 1.186
H13 1.596 -1.760 0.265
H14 1.988 1.445 0.848
H15 3.477 0.171 0.663

Relaxed positions:
F1 -2.786 -0.412 0.759
C2 -2.370 -0.063 -0.457
F3 -2.647 -1.070 -1.293
F4 -3.087 0.992 -0.843
C5 -0.898 0.237 -0.493
O6 -0.417 1.041 0.569
C7 -0.001 -0.324 0.514
C8 1.432 -0.564 0.182
C9 2.440 0.460 0.451
O10 1.961 0.219 -0.877
H11 -0.514 0.478 -1.476
H12 -0.422 -0.949 1.293
H13 1.728 -1.607 0.170
H14 2.115 1.398 0.878
H15 3.465 0.163 0.625

Forces:
F1 -5.007 -3.150 6.785
C2 3.422 5.833 -6.591
F3 -0.799 -0.538 1.211
F4 -1.835 -1.562 0.867
C5 10.496 -0.784 -2.710
O6 -1.426 -3.122 -0.620
C7 -0.256 9.039 -7.874
C8 0.324 -4.337 4.321
C9 -2.401 8.255 16.828
O10 -4.921 -1.857 -21.896
H11 -1.926 -0.216 2.248
H12 -3.834 -4.536 6.838
H13 0.136 1.028 -0.435
H14 2.186 -2.801 -0.566
H15 5.840 -1.251 1.593

Work:
F1 0.592
C2 0.495
F3 0.080
F4 0.063
C5 1.303
O6 0.156
C7 0.445
C8 -0.198
C9 1.791
O10 2.653
H11 -0.031
H12 0.563
H13 0.108
H14 0.196
H15 -0.060

Sum of the work: 8.156 eV. Energy above the relaxed shape: 7.857 eV